Effects of one substituent, computed (gas phase, 298.15 K, machine-learned potential, ±2 kJ/mol):

**Bond dissociation enthalpy**

{"substituent": "silyl", "molecule": "O=CCC(=O)NC[SiH3]", "product": "O=[C]CC=O + [NH]C[SiH3]", "bond_dissociation_enthalpy_kj_per_mol": 401.4}
{"substituent": "chloro", "molecule": "O=CCC(=O)NCCl", "product": "O=[C]CC=O + [NH]CCl", "bond_dissociation_enthalpy_kj_per_mol": 412.0}
{"substituent": "acetyl", "molecule": "CC(=O)CNC(=O)CC=O", "product": "CC(=O)C[NH] + O=[C]CC=O", "bond_dissociation_enthalpy_kj_per_mol": 415.0}
{"substituent": "H", "molecule": "CNC(=O)CC=O", "product": "C[NH] + O=[C]CC=O", "bond_dissociation_enthalpy_kj_per_mol": 415.8}
{"substituent": "tert-butyl", "molecule": "CC(C)(C)CNC(=O)CC=O", "product": "CC(C)(C)C[NH] + O=[C]CC=O", "bond_dissociation_enthalpy_kj_per_mol": 416.3}

{"substituent": "methylthio", "molecule": "CSC1CCN(CO)C1", "product": "CSC1[CH]CN(CO)C1 + [H]", "bond_dissociation_enthalpy_kj_per_mol": 405.2}
{"substituent": "tert-butyl", "molecule": "CC(C)(C)C1CCN(CO)C1", "product": "CC(C)(C)C1[CH]CN(CO)C1 + [H]", "bond_dissociation_enthalpy_kj_per_mol": 406.7}
{"substituent": "methyl", "molecule": "CC1CCN(CO)C1", "product": "CC1[CH]CN(CO)C1 + [H]", "bond_dissociation_enthalpy_kj_per_mol": 408.1}
{"substituent": "benzyl", "molecule": "OCN1CCC(Cc2ccccc2)C1", "product": "OCN1C[CH]C(Cc2ccccc2)C1 + [H]", "bond_dissociation_enthalpy_kj_per_mol": 409.8}
{"substituent": "acetoxy", "molecule": "CC(=O)OC1CCN(CO)C1", "product": "CC(=O)OC1[CH]CN(CO)C1 + [H]", "bond_dissociation_enthalpy_kj_per_mol": 409.9}

**Proton affinity**

{"substituent": "formyl", "molecule": "NC(=O)c1ccnc(C=O)n1", "product": "NC(=O)c1cc[nH+]c(C=O)n1", "proton_affinity_kj_per_mol": 875.4}
{"substituent": "H", "molecule": "NC(=O)c1ccncn1", "product": "NC(=O)c1cc[nH+]cn1", "proton_affinity_kj_per_mol": 877.4}
{"substituent": "methoxycarbonyl", "molecule": "COC(=O)c1nccc(C(N)=O)n1", "product": "COC(=O)c1nc(C(N)=O)cc[nH+]1", "proton_affinity_kj_per_mol": 900.5}
{"substituent": "ethyl", "molecule": "CCc1nccc(C(N)=O)n1", "product": "CCc1nc(C(N)=O)cc[nH+]1", "proton_affinity_kj_per_mol": 904.4}
{"substituent": "phenyl", "molecule": "NC(=O)c1ccnc(-c2ccccc2)n1", "product": "NC(=O)c1cc[nH+]c(-c2ccccc2)n1", "proton_affinity_kj_per_mol": 910.2}